Calculated electron affinities of radicals (gas phase, 298.15 K, machine-learned potential, ±2 kJ/mol):

radical	anion	electron affinity (kJ/mol)
[CH2]C(=O)OCC=CCO	[CH2-]C(=O)OCC=CCO	208.0
CC(=O)OCC=CC[O]	CC(=O)OCC=CC[O-]	212.6
CC(C)c1cc(C(N)=O)cc(C[O])n1	CC(C)c1cc(C(N)=O)cc(C[O-])n1	240.3
[NH]Nc1occ2nc(C=Cc3ccccc3C=O)nc([N+](=O)[O-])c12	[NH-]Nc1occ2nc(C=Cc3ccccc3C=O)nc([N+](=O)[O-])c12	253.0
N[N]c1occ2nc(C=Cc3ccccc3C=O)nc([N+](=O)[O-])c12	N[N-]c1occ2nc(C=Cc3ccccc3C=O)nc([N+](=O)[O-])c12	256.0
CS(=O)(=O)[CH]OP(=O)(O)OP(=O)(O)O	CS(=O)(=O)[CH-]OP(=O)(O)OP(=O)(O)O	293.9
CC(C)c1cc(C([NH])=O)cc(CO)n1	CC(C)c1cc(C([NH-])=O)cc(CO)n1	334.8
[CH2]S(=O)(=O)COP(=O)(O)OP(=O)(O)O	[CH2-]S(=O)(=O)COP(=O)(O)OP(=O)(O)O	335.4
CS(=O)(=O)COP(=O)(O)OP([O])(=O)O	CS(=O)(=O)COP(=O)(O)OP(=O)([O-])O	540.6
CS(=O)(=O)COP([O])(=O)OP(=O)(O)O	CS(=O)(=O)COP(=O)([O-])OP(=O)(O)O	563.6